Geometry, calculated (gas phase, Å, at the energy minimum):

22
C7H9NO5
O -2.991 0.716 -2.224
C 2.172 0.413 1.547
O -1.164 0.621 0.304
H 2.180 -0.554 2.034
H 4.383 -0.173 2.674
H -1.467 -1.763 -3.244
C -2.646 -0.425 -2.098
C 3.396 1.264 1.558
C -2.372 -0.110 0.209
C -0.147 -0.013 0.936
H 5.302 1.241 2.278
O -0.236 -1.108 1.426
H -3.152 0.630 0.079
C 1.063 0.837 0.942
O -2.326 -0.983 -0.895
H -3.115 -2.306 -2.971
H 1.031 1.799 0.450
H -2.503 -0.735 1.083
O 3.450 2.350 1.014
C -2.503 -1.434 -3.193
N 4.446 0.720 2.226
H -2.802 -0.990 -4.135

Structure: CC(=O)OCOC(=O)/C=C/C(N)=O

25
C8H12O5
H 1.652 -0.920 -3.021
O -2.279 0.058 0.030
H -3.271 -1.019 2.134
H -1.840 -0.478 3.050
C -2.085 0.440 1.157
H 0.548 0.055 -2.052
H -1.408 2.280 -0.451
C -0.684 2.127 0.341
C 1.506 1.310 0.462
C 2.387 -0.503 -1.088
H 3.258 -1.130 -1.255
H -0.267 3.048 0.729
H -0.214 -2.294 -2.422
C 0.499 -2.051 -1.629
H 1.197 -2.884 -1.544
O -0.148 -1.950 -0.381
C 1.248 -0.773 -2.017
C 2.497 0.359 -0.068
H 3.417 0.385 0.499
O -1.297 1.497 1.452
O 1.716 2.025 1.407
H -0.853 -1.298 -0.456
C -2.654 -0.168 2.398
O 0.318 1.309 -0.208
H -3.241 0.576 2.933

Structure: CC(=O)OCOC(=O)/C=C\CCO

26
C8H13NO4
H 0.168 2.871 4.868
H -0.377 -1.534 0.062
O -0.669 1.565 -1.038
C -2.074 1.747 1.182
O -1.499 0.527 0.793
C -0.770 0.564 -0.368
H -2.907 1.496 1.829
C -0.190 -0.738 -0.640
H 2.591 -2.650 -3.581
H 1.810 -1.108 -3.949
H -2.356 2.332 0.316
O -1.132 2.537 1.886
C 0.553 -0.879 -1.763
C -0.982 2.239 3.201
H 0.653 -0.018 -2.413
C 1.049 -3.213 -1.421
H 1.236 -3.036 -0.363
H 1.026 2.920 3.307
C 0.080 3.100 3.812
H -0.173 4.149 3.671
C 1.652 -2.101 -3.537
H 0.039 -3.619 -1.532
O -1.626 1.403 3.774
H 1.766 -3.946 -1.782
N 1.217 -1.985 -2.162
H 0.915 -2.622 -4.155

Structure: CC(=O)OCOC(=O)/C=C/N(C)C

34
C12H20O2
H 0.697 -1.171 4.864
H -0.093 2.809 1.948
H -1.435 -0.323 -4.538
C -0.157 0.145 -2.227
H 1.455 0.402 3.079
C 0.991 0.877 3.942
H 1.698 1.564 4.402
C -1.038 -1.222 -4.065
H -0.694 2.213 4.268
C 1.280 -0.303 -4.164
H -1.075 -0.618 3.196
H -1.951 0.093 4.570
C 0.290 -0.164 4.843
C -1.004 0.073 4.035
H 1.532 -1.014 -4.953
H 0.003 -2.629 -1.944
H 1.646 -1.978 -2.016
C 0.746 -2.175 -2.599
C -0.062 0.046 -0.900
C -0.407 1.421 3.573
H 0.191 0.203 5.864
H 0.921 0.613 -4.634
C -0.673 1.914 2.177
H 0.999 -2.898 -3.375
O -0.912 2.235 -0.428
C -0.475 1.177 -0.043
O -0.300 0.876 1.256
H -1.818 -1.649 -3.436
C 0.213 -0.899 -3.240
H -1.726 2.151 2.028
H -0.543 1.079 -2.626
H 2.188 -0.069 -3.609
H -0.794 -1.940 -4.849
H 0.308 -0.837 -0.400

Structure: CC(C)(C)/C=C/C(=O)OCC1CCC1

34
C12H20O2
C -0.217 -0.298 -0.034
C -2.541 1.796 -1.013
H -2.528 2.567 1.016
H 3.045 -0.322 1.799
C 3.326 -1.338 2.072
C 4.507 -1.840 1.212
H 5.052 -2.636 1.717
H 3.407 -1.415 3.154
O -1.238 -0.883 0.242
H 2.421 -3.307 1.888
H -2.824 3.187 -2.661
H 3.240 -1.687 -0.565
C 1.002 -2.005 1.021
H -0.658 2.697 -1.691
H -2.624 0.800 0.920
H -4.226 0.654 -1.721
C -0.072 0.978 -0.763
H 3.688 -3.377 -0.245
C 3.479 -2.412 0.211
H -2.794 -0.330 -1.384
C -3.138 0.618 -1.789
H 0.954 1.237 -0.982
H -4.174 3.120 -1.525
C -2.950 1.728 0.461
C 2.427 -2.361 1.342
C -3.088 3.097 -1.606
H 0.526 -2.768 0.404
O 1.002 -0.763 0.300
H -2.690 3.966 -1.079
H 5.215 -1.102 0.844
C -1.034 1.824 -1.163
H -4.037 1.788 0.536
H 0.405 -1.885 1.925
H -2.862 0.675 -2.843

Structure: CC(C)(C)/C=C\C(=O)OCC1CCC1

26
C9H14O3
H 1.493 0.321 0.265
H 0.911 3.336 -1.889
O -1.348 -2.019 1.558
H -0.715 1.872 -3.121
C -0.239 -1.284 1.306
H -0.984 0.201 -2.630
C 0.568 1.233 -1.516
C 1.696 0.781 -2.450
H 1.515 -0.229 -2.818
H 0.074 3.011 -0.366
C -0.420 -0.453 0.103
C -1.228 -2.873 2.693
H -1.372 -0.521 -0.401
H 1.764 1.453 -3.306
O 0.743 -1.336 2.005
H -2.112 -3.504 2.683
H 1.809 2.707 -0.504
C -0.759 1.202 -2.263
H 2.657 0.790 -1.934
H -1.302 -0.997 3.893
C 0.575 0.332 -0.316
C -1.192 -2.091 3.988
H -1.581 1.527 -1.624
H -0.333 -3.488 2.627
C 0.858 2.659 -1.036
O -1.079 -2.632 5.056

Structure: CC(C)(C)/C=C/C(=O)OCC=O